# Reaction enthalpies from bond strengths (computed, gas phase, 298.15 K, bond dissociation enthalpies in kcal/mol, ±0.5 kcal/mol)

CSC1CCN(CN)C(=O)C1 + hydrogen sulfide, S → NS + CSC1CCN(C)C(=O)C1: ΔH 13.1 kcal/mol
  broken: N-C in CSC1CCN(CN)C(=O)C1 82.5, S-H in hydrogen sulfide, S 90.9
  formed: N-S in NS 66.6, C-H in CSC1CCN(C)C(=O)C1 93.7

CN(C)c1nc(N)c[nH]1 + hydrogen fluoride, F → CN(C)c1nc(F)c[nH]1 + ammonia, N: ΔH 7.4 kcal/mol
  broken: C-N in CN(C)c1nc(N)c[nH]1 108.2, F-H in hydrogen fluoride, F 136.3
  formed: C-F in CN(C)c1nc(F)c[nH]1 129.9, N-H in ammonia, N 107.2